Computed reaction enthalpies from bond strengths (gas phase, 298.15 K, bond dissociation enthalpies in kcal/mol, machine-learned potential, ±0.6 kcal/mol):

CC(=O)Nc1cc(C(C)=O)cc(C(F)(F)F)n1 + hydrogen, [H][H] → acetaldehyde, CC=O + CC(=O)Nc1cccc(C(F)(F)F)n1
Broken: C-C in CC(=O)Nc1cc(C(C)=O)cc(C(F)(F)F)n1 96.9, H-H in hydrogen, [H][H] 104.1
Formed: C-H in acetaldehyde, CC=O 89.1, C-H in CC(=O)Nc1cccc(C(F)(F)F)n1 113.0
ΔH = 201.0 - 202.1 = -1.1 kcal/mol

OB(O)N1CCc2[nH]cnc21 + chlorine, ClCl → OB(O)N1CCc2[nH]c(Cl)nc21 + hydrogen chloride, Cl
Broken: C-H in OB(O)N1CCc2[nH]cnc21 117.1, Cl-Cl in chlorine, ClCl 57.8
Formed: C-Cl in OB(O)N1CCc2[nH]c(Cl)nc21 99.0, H-Cl in hydrogen chloride, Cl 103.0
ΔH = 174.9 - 202.0 = -27.1 kcal/mol

CC(C)(C)CCS + methane, C → CCC(C)(C)C + methanethiol, CS
Broken: C-C in CC(C)(C)CCS 83.0, C-H in methane, C 104.7
Formed: C-C in CCC(C)(C)C 89.2, C-H in methanethiol, CS 94.8
ΔH = 187.7 - 184.0 = 3.7 kcal/mol